Conformers (calculated, gas phase, atoms numbered as in the SMILES, hydrogens last, ±0.4 kJ/mol)

CP(C)C[Si](C)(C)c1ncnc(C#N)n1

conformer: shape | ΔE (kJ/mol)
- 1: C1-P2-C4-Si5 89°; P2-C4-Si5-C6 178°; C4-Si5-C8-N9 -131° | 0.0
- 2: C1-P2-C4-Si5 67°; P2-C4-Si5-C6 165°; C4-Si5-C8-N9 -58° | 0.0
- 3: C1-P2-C4-Si5 89°; P2-C4-Si5-C6 177°; C4-Si5-C8-N9 51° | 0.6
- 4: C1-P2-C4-Si5 172°; P2-C4-Si5-C6 60°; C4-Si5-C8-N9 -116° | 2.2
- 5: C1-P2-C4-Si5 171°; P2-C4-Si5-C6 60°; C4-Si5-C8-N9 -134° | 2.3

CP(C)C[Si@@](C)(CN)c1nnoc1S

- 1: C1-P2-C4-Si5 -70°; P2-C4-Si5-C6 -160°; C4-Si5-C7-N8 -172°; Si5-C7-N8-H28 57°; C4-Si5-C9-N10 38° | 0.0
- 2: C1-P2-C4-Si5 -172°; P2-C4-Si5-C6 -48°; C4-Si5-C7-N8 -171°; Si5-C7-N8-H28 59°; C4-Si5-C9-N10 38° | 3.5
- 3: C1-P2-C4-Si5 -86°; P2-C4-Si5-C6 53°; C4-Si5-C7-N8 44°; Si5-C7-N8-H28 -66°; C4-Si5-C9-N10 110° | 7.5
- 4: C1-P2-C4-Si5 -85°; P2-C4-Si5-C6 -65°; C4-Si5-C7-N8 162°; Si5-C7-N8-H28 -79°; C4-Si5-C9-N10 -10° | 12.0
- 5: C1-P2-C4-Si5 92°; P2-C4-Si5-C6 -170°; C4-Si5-C7-N8 175°; Si5-C7-N8-H28 -65°; C4-Si5-C9-N10 107° | 12.6

CP(C)C[Si@@](C)(CS(N)(=O)=O)c1nnns1

- 1: C1-P2-C4-Si5 -91°; P2-C4-Si5-C6 53°; C4-Si5-C7-S8 -62°; Si5-C7-S8-N9 -177°; C7-S8-N9-H30 -118° | 0.0
- 2: C1-P2-C4-Si5 163°; P2-C4-Si5-C6 174°; C4-Si5-C7-S8 -72°; Si5-C7-S8-N9 173°; C7-S8-N9-H30 -111° | 2.2
- 3: C1-P2-C4-Si5 103°; P2-C4-Si5-C6 -57°; C4-Si5-C7-S8 45°; Si5-C7-S8-N9 170°; C7-S8-N9-H30 120° | 2.5
- 4: C1-P2-C4-Si5 -163°; P2-C4-Si5-C6 -43°; C4-Si5-C7-S8 -41°; Si5-C7-S8-N9 -57°; C7-S8-N9-H30 99° | 2.8
- 5: C1-P2-C4-Si5 168°; P2-C4-Si5-C6 50°; C4-Si5-C7-S8 -166°; Si5-C7-S8-N9 -166°; C7-S8-N9-H30 109° | 5.1

CP(C)Cc1c(B(O)O)ccc(B(O)O)c1OC(F)(F)F

- 1: C1-P2-C4-C5 -175°; P2-C4-C5-C6 97°; C5-C6-B7-O8 20°; C6-B7-O8-H30 178°; C6-B7-O9-H31 -177° | 0.0
- 2: C1-P2-C4-C5 -175°; P2-C4-C5-C6 97°; C5-C6-B7-O8 36°; C6-B7-O8-H30 178°; C6-B7-O9-H31 6° | 0.5
- 3: C1-P2-C4-C5 70°; P2-C4-C5-C6 68°; C5-C6-B7-O8 30°; C6-B7-O8-H30 -179°; C6-B7-O9-H31 -177° | 4.0
- 4: C1-P2-C4-C5 -176°; P2-C4-C5-C6 -84°; C5-C6-B7-O8 152°; C6-B7-O8-H30 175°; C6-B7-O9-H31 -177° | 10.3

CP(C)Cc1c(Cl)cncc1O[C@@](C)(F)OC[P@@](C)CF

- 1: C1-P2-C4-C5 173°; P2-C4-C5-C6 -101°; C10-C11-O12-C13 23°; C11-O12-C13-C14 174°; O12-C13-O16-C17 62° | 0.0
- 2: C1-P2-C4-C5 70°; P2-C4-C5-C6 -103°; C10-C11-O12-C13 -8°; C11-O12-C13-C14 -66°; O12-C13-O16-C17 -57° | 1.0
- 3: C1-P2-C4-C5 77°; P2-C4-C5-C6 81°; C10-C11-O12-C13 80°; C11-O12-C13-C14 171°; O12-C13-O16-C17 -175° | 3.1
- 4: C1-P2-C4-C5 74°; P2-C4-C5-C6 -102°; C10-C11-O12-C13 24°; C11-O12-C13-C14 174°; O12-C13-O16-C17 72° | 4.8
- 5: C1-P2-C4-C5 79°; P2-C4-C5-C6 82°; C10-C11-O12-C13 7°; C11-O12-C13-C14 178°; O12-C13-O16-C17 52° | 13.9

CP(C)Cc1cc(S)c(C(=O)OC(F)(F)F)cc1/C=N\O

- 1: C1-P2-C4-C5 -171°; P2-C4-C5-C6 99°; C6-C7-S8-H31 -179°; C7-C9-C10-O11 -3°; C9-C10-O12-C13 -180° | 0.0
- 2: C1-P2-C4-C5 69°; P2-C4-C5-C6 75°; C6-C7-S8-H31 178°; C7-C9-C10-O11 2°; C9-C10-O12-C13 180° | 2.6
- 3: C1-P2-C4-C5 44°; P2-C4-C5-C6 87°; C6-C7-S8-H31 -180°; C7-C9-C10-O11 0°; C9-C10-O12-C13 -179° | 3.8
- 4: C1-P2-C4-C5 69°; P2-C4-C5-C6 70°; C6-C7-S8-H31 178°; C7-C9-C10-O11 5°; C9-C10-O12-C13 -180° | 5.4